Enthalpies of isomers, computed (gas phase, 298.15 K):

C4HClN6OS (±1 kJ/mol)

isomer: ΔH relative to the lowest isomer listed (kJ/mol)
Clc1nc(/C=N/c2nnsn2)no1: 0
Clc1nc(/C=N\c2nnsn2)no1: 8

C4H5NO (±1.2 kJ/mol)

N#CC/C=C\O: 0
CC#C/C=N\O: 226

C14H11FO2 (±3 kJ/mol)

O=C(O)Cc1cccc(-c2ccc(F)cc2)c1: 0
O=C(O)Cc1ccc(-c2ccc(F)cc2)cc1: 1
O=C(O)[C@@H](c1ccccc1)c1ccc(F)cc1: 22
O=C(OCF)c1cccc(-c2ccccc2)c1: 28
CC(=O)Oc1cccc(-c2ccc(F)cc2)c1: 36
CC(=O)Oc1ccc(-c2ccc(F)cc2)cc1: 39
O=C(OCc1ccccc1)c1cccc(F)c1: 48
O=C(Cc1ccc(F)cc1)Oc1ccccc1: 60
O=C(COc1ccccc1)c1ccc(F)cc1: 125
Fc1ccc([C@@H]2O[C@H]2Oc2ccccc2)cc1: 207
O=C[C@@H](/C=C/c1ccco1)c1ccc(F)cc1: 215
O=C[C@@H](/C=C/c1ccc(F)cc1)c1ccco1: 224

C8H12BNO2 (±0.9 kJ/mol)

N#CC[C@@H]1CCC=C[C@@H]1B(O)O: 0
N#CC[C@@H]1CCC=C[C@H]1B(O)O: 1